Geometry and vibrations, computed (gas phase, Å, at the energy minimum)

**O=C(CC1CCC1)[C@@H]1C[C@@H]2CNCC[C@@H]2N1, C13H22N2O**

38
O=C(CC1CCC1)[C@@H]1C[C@@H]2CNCC[C@@H]2N1 C13H22N2O
O -1.7594 1.1416 0.2364
C -1.1828 0.6347 -0.7023
C -1.7384 -0.5665 -1.4339
C -2.9083 -1.2086 -0.7287
C -2.6592 -1.9327 0.6124
C -3.6877 -2.9982 0.1724
C -3.4672 -2.5369 -1.2854
C 0.1403 1.1785 -1.2112
C 1.2955 0.1903 -0.9351
C 2.4533 1.1157 -0.5670
C 3.6015 0.4719 0.2103
N 3.3046 0.1364 1.5965
C 2.7438 1.2785 2.3108
C 1.4785 1.8233 1.6567
C 1.7423 2.2279 0.2051
N 0.5232 2.4423 -0.5824
H -2.0188 -0.2306 -2.4381
H -0.9315 -1.2919 -1.5781
H -3.7118 -0.4828 -0.6030
H -2.8429 -1.3760 1.5274
H -1.6508 -2.3510 0.6422
H -3.4813 -4.0379 0.4133
H -4.6882 -2.7446 0.5185
H -4.3269 -2.4932 -1.9508
H -2.6765 -3.1178 -1.7626
H 0.0322 1.3128 -2.2932
H 1.5158 -0.4421 -1.7930
H 1.0473 -0.4626 -0.0931
H 2.8517 1.5465 -1.4895
H 3.9427 -0.4294 -0.3014
H 4.4452 1.1666 0.2221
H 2.6507 -0.6359 1.6350
H 2.5496 0.9836 3.3415
H 3.5138 2.0550 2.3390
H 0.6987 1.0571 1.6883
H 1.0929 2.6830 2.2098
H 2.3458 3.1394 0.2001
H -0.2376 2.7535 0.0110

Harmonic vibrations (cm^-1): 16, 27, 51, 85, 92, 128, 172, 180, 218, 272, 294, 298, 336, 361, 371, 403, 432, 505, 546, 588, 625, 658, 676, 697, 766, 778, 784, 814, 820, 855, 870, 888, 914, 925, 934, 937, 956, 963, 970, 990, 1019, 1032, 1046, 1061, 1090, 1091, 1122, 1130, 1143, 1151, 1168, 1194, 1199, 1205, 1220, 1228, 1257, 1257, 1259, 1268, 1274, 1279, 1290, 1295, 1321, 1336, 1339, 1348, 1358, 1362, 1378, 1386, 1398, 1408, 1415, 1455, 1478, 1483, 1483, 1488, 1491, 1496, 1500, 1507, 1518, 1762, 2999, 3016, 3021, 3024, 3026, 3029, 3032, 3042, 3043, 3050, 3052, 3070, 3073, 3079, 3080, 3091, 3106, 3113, 3124, 3135, 3508, 3512
Zero-point energy: 900 kJ/mol
Entropy at 298.15 K (vibrations below 60 cm^-1 counted as 60): 511.1 J/(mol K)
Rotational constants (GHz): 1.030, 0.265, 0.251

**O=C(CC1CCC1)[C@@H]1C[C@@H]2CNCC[C@H]2N1, C13H22N2O**

38
O=C(CC1CCC1)[C@@H]1C[C@@H]2CNCC[C@H]2N1 C13H22N2O
O 0.6817 -1.9488 1.2268
C -0.1889 -1.2862 0.7022
C -1.5628 -1.8597 0.4416
C -2.3586 -1.9072 1.7371
C -3.8293 -2.3731 1.6874
C -4.1435 -1.3303 2.7826
C -2.8537 -0.5865 2.3724
C 0.0319 0.1651 0.3253
C -0.0314 0.3483 -1.2185
C 1.1193 1.3105 -1.4691
C 1.7427 1.3940 -2.8451
N 2.8704 2.3189 -2.7488
C 3.8987 1.8730 -1.8095
C 3.3225 1.7623 -0.3992
C 2.1420 0.8184 -0.4630
N 1.3379 0.6792 0.7491
H -2.0998 -1.2560 -0.2934
H -1.4403 -2.8690 0.0466
H -1.8072 -2.4890 2.4772
H -4.0389 -3.4207 1.8914
H -4.2880 -2.0930 0.7381
H -4.0493 -1.7629 3.7770
H -5.0842 -0.7898 2.7161
H -2.2463 -0.1292 3.1506
H -3.0648 0.1555 1.6000
H -0.7744 0.7383 0.7955
H 0.1616 -0.6018 -1.7248
H -0.9991 0.7183 -1.5514
H 0.8215 2.3182 -1.1669
H 1.0376 1.7825 -3.5805
H 2.0459 0.3842 -3.1662
H 3.2809 2.4605 -3.6611
H 4.7118 2.5973 -1.8305
H 4.3176 0.8949 -2.0931
H 2.9849 2.7395 -0.0513
H 4.0893 1.3988 0.2868
H 2.5076 -0.1615 -0.8149
H 1.7545 0.0069 1.3836

Harmonic vibrations (cm^-1): 17, 27, 44, 65, 107, 137, 175, 201, 211, 250, 289, 335, 344, 355, 385, 408, 449, 483, 524, 577, 604, 615, 645, 744, 758, 784, 798, 811, 824, 891, 894, 908, 916, 919, 938, 958, 969, 976, 976, 986, 1019, 1035, 1083, 1090, 1113, 1123, 1133, 1144, 1149, 1158, 1169, 1181, 1196, 1203, 1211, 1238, 1246, 1259, 1263, 1269, 1272, 1275, 1287, 1300, 1312, 1317, 1329, 1332, 1343, 1356, 1375, 1385, 1397, 1423, 1430, 1471, 1480, 1484, 1486, 1491, 1491, 1502, 1506, 1513, 1518, 1761, 2916, 2933, 2940, 3010, 3028, 3039, 3045, 3045, 3047, 3053, 3067, 3071, 3077, 3088, 3099, 3100, 3110, 3114, 3117, 3135, 3508, 3543
Zero-point energy: 900 kJ/mol
Entropy at 298.15 K (vibrations below 60 cm^-1 counted as 60): 510.4 J/(mol K)
Rotational constants (GHz): 1.539, 0.216, 0.209

**O=C(CC1CCC1)[C@@H]1C[C@H]2CNCC[C@@H]2N1, C13H22N2O**

38
O=C(CC1CCC1)[C@@H]1C[C@H]2CNCC[C@@H]2N1 C13H22N2O
O -1.4093 -0.8448 -1.2282
C -0.3521 -0.2941 -1.4526
C 0.7290 -0.9349 -2.2904
C 0.5804 -2.4316 -2.4172
C 1.7172 -3.2347 -3.0872
C 1.4713 -4.3527 -2.0501
C 0.7752 -3.3024 -1.1563
C -0.0364 1.0740 -0.8832
C 0.8436 0.9073 0.4058
C -0.1483 1.2203 1.5157
C 0.3455 1.7097 2.8662
N -0.7689 2.1130 3.7251
C -1.6832 3.0552 3.0817
C -2.2054 2.6227 1.7029
C -1.0055 2.2890 0.8511
N -1.2582 1.7878 -0.4981
H 1.7050 -0.6747 -1.8700
H 0.6872 -0.4507 -3.2726
H -0.3770 -2.6732 -2.8781
H 2.6809 -2.7521 -2.9169
H 1.6222 -3.4764 -4.1436
H 0.7581 -5.0862 -2.4219
H 2.3376 -4.8717 -1.6474
H -0.1133 -3.5951 -0.6035
H 1.4879 -2.8373 -0.4715
H 0.5197 1.6363 -1.6367
H 1.6549 1.6373 0.3996
H 1.2873 -0.0858 0.4845
H -0.7888 0.3440 1.6755
H 0.9267 0.9519 3.3919
H 0.9966 2.5781 2.7237
H -1.2846 1.2866 4.0017
H -1.1483 4.0022 2.9690
H -2.5113 3.2376 3.7650
H -2.8441 1.7392 1.8032
H -2.8030 3.4199 1.2577
H -0.3917 3.1962 0.7582
H -1.9967 1.0900 -0.4530

Harmonic vibrations (cm^-1): 18, 36, 43, 83, 104, 127, 176, 192, 219, 250, 290, 328, 335, 348, 363, 410, 459, 497, 517, 576, 620, 633, 679, 712, 771, 777, 787, 800, 839, 853, 876, 896, 914, 935, 938, 951, 959, 966, 982, 987, 995, 1042, 1047, 1096, 1103, 1113, 1127, 1134, 1149, 1152, 1168, 1175, 1198, 1204, 1215, 1224, 1256, 1258, 1260, 1265, 1269, 1278, 1293, 1300, 1307, 1328, 1335, 1337, 1356, 1369, 1376, 1389, 1405, 1412, 1425, 1456, 1483, 1484, 1487, 1491, 1492, 1498, 1499, 1505, 1518, 1764, 2968, 2998, 3014, 3019, 3020, 3029, 3038, 3041, 3048, 3050, 3054, 3070, 3082, 3083, 3085, 3094, 3097, 3114, 3123, 3134, 3464, 3513
Zero-point energy: 900 kJ/mol
Entropy at 298.15 K (vibrations below 60 cm^-1 counted as 60): 510.1 J/(mol K)
Rotational constants (GHz): 1.338, 0.228, 0.214

**O=C(CC1CCC1)[C@@H]1C[C@H]2CNCC[C@H]2N1, C13H22N2O**

38
O=C(CC1CCC1)[C@@H]1C[C@H]2CNCC[C@H]2N1 C13H22N2O
O -0.4842 -2.0547 0.5655
C -0.6432 -0.8795 0.8188
C -1.9884 -0.3159 1.2165
C -3.1397 -1.2382 0.8977
C -3.4887 -1.5037 -0.5832
C -4.9795 -1.5028 -0.1782
C -4.5815 -0.7192 1.0921
C 0.5086 0.1070 0.7545
C 0.3118 1.0997 -0.4187
C 1.7189 1.2396 -0.9924
C 2.5487 2.2543 -0.2018
N 3.9849 2.1654 -0.4253
C 4.4736 0.8215 -0.1271
C 3.7802 -0.2662 -0.9397
C 2.2652 -0.1779 -0.8217
N 1.7980 -0.5359 0.5251
H -2.1236 0.6535 0.7275
H -1.9394 -0.1051 2.2905
H -3.0094 -2.1900 1.4124
H -3.0739 -2.3941 -1.0477
H -3.2505 -0.6325 -1.1971
H -5.3184 -2.5072 0.0699
H -5.6940 -1.0436 -0.8569
H -4.6304 0.3568 0.9170
H -5.0895 -0.9514 2.0257
H 0.5165 0.6528 1.7047
H -0.1140 2.0481 -0.0917
H -0.3566 0.6694 -1.1682
H 1.7035 1.5252 -2.0464
H 2.2144 3.2651 -0.4409
H 2.3800 2.1032 0.8674
H 4.1902 2.3914 -1.3921
H 4.3050 0.6431 0.9356
H 5.5492 0.7972 -0.2995
H 4.0554 -0.1609 -1.9935
H 4.1148 -1.2549 -0.6178
H 1.8065 -0.8205 -1.5852
H 1.6795 -1.5391 0.6041

Harmonic vibrations (cm^-1): 14, 28, 46, 82, 94, 136, 164, 172, 194, 252, 281, 317, 328, 361, 375, 415, 447, 497, 572, 598, 630, 635, 672, 706, 771, 782, 795, 807, 838, 864, 886, 895, 904, 915, 934, 938, 959, 967, 985, 987, 998, 1030, 1041, 1059, 1084, 1097, 1114, 1131, 1135, 1150, 1162, 1184, 1202, 1206, 1221, 1231, 1254, 1258, 1260, 1262, 1270, 1279, 1294, 1300, 1322, 1336, 1347, 1356, 1360, 1367, 1374, 1390, 1409, 1410, 1417, 1456, 1468, 1483, 1484, 1485, 1491, 1494, 1498, 1500, 1518, 1764, 2963, 2998, 3017, 3021, 3031, 3035, 3043, 3049, 3050, 3054, 3055, 3069, 3070, 3081, 3083, 3096, 3102, 3113, 3124, 3135, 3496, 3516
Zero-point energy: 900 kJ/mol
Entropy at 298.15 K (vibrations below 60 cm^-1 counted as 60): 512.0 J/(mol K)
Rotational constants (GHz): 1.615, 0.219, 0.210